# Calculated reaction enthalpies from bond strengths (gas phase, 298.15 K, bond dissociation enthalpies in kJ/mol, ±2 kJ/mol)

CNC1(NC(C)=O)CC1 + S -> CC(=O)NS + CNC1CC1
Broken: N-C in CNC1(NC(C)=O)CC1 415.0, S-H in S 380.5
Formed: N-S in CC(=O)NS 303.6, C-H in CNC1CC1 414.5
ΔH = 795.5 - 718.1 = 77.4 kJ/mol

CNC1(NO)CN1 + ClCl -> Cl + CNC1(NO)NC1Cl
Broken: H-C in CNC1(NO)CN1 436.2, Cl-Cl in ClCl 242.0
Formed: H-Cl in Cl 431.1, C-Cl in CNC1(NO)NC1Cl 373.2
ΔH = 678.2 - 804.3 = -126.1 kJ/mol